# Conformers, calculated (gas phase, atoms numbered as in the SMILES, hydrogens last, ±0.1 kcal/mol)

## C#C[C@@H]1CC[C@H](CCO)C1

conformer	shape	energy above the lowest (kcal/mol)
1	C5-C6-C7-C8 -178°; C6-C7-C8-O9 -60°; C7-C8-O9-H22 -179°	0.00
2	C5-C6-C7-C8 178°; C6-C7-C8-O9 -177°; C7-C8-O9-H22 -177°	0.18
3	C5-C6-C7-C8 64°; C6-C7-C8-O9 59°; C7-C8-O9-H22 64°	0.28
4	C5-C6-C7-C8 180°; C6-C7-C8-O9 -178°; C7-C8-O9-H22 -178°	0.53
5	C5-C6-C7-C8 65°; C6-C7-C8-O9 178°; C7-C8-O9-H22 178°	0.59

## CN(C)CNS(=O)(=O)c1cccc(C(=O)O)c1

conformer	shape	energy above the lowest (kcal/mol)
1	C1-N2-C4-N5 63°; N2-C4-N5-S6 -121°; C4-N5-S6-O7 43°; N5-S6-C9-C10 93°; C12-C13-C14-O15 0°	0.00
2	C1-N2-C4-N5 -62°; N2-C4-N5-S6 -120°; C4-N5-S6-O7 46°; N5-S6-C9-C10 101°; C12-C13-C14-O15 -179°	0.16
3	C1-N2-C4-N5 -166°; N2-C4-N5-S6 -160°; C4-N5-S6-O7 52°; N5-S6-C9-C10 95°; C12-C13-C14-O15 -178°	0.83
4	C1-N2-C4-N5 -168°; N2-C4-N5-S6 -160°; C4-N5-S6-O7 -164°; N5-S6-C9-C10 75°; C12-C13-C14-O15 0°	1.06
5	C1-N2-C4-N5 168°; N2-C4-N5-S6 159°; C4-N5-S6-O7 32°; N5-S6-C9-C10 118°; C12-C13-C14-O15 -178°	1.24

## CCO[C@@]12N[C@@H](C)CC[C@H]1C[C@@H](OC(F)(F)F)C[C@@H]2B(O)O

conformer	shape	energy above the lowest (kcal/mol)
1	C1-C2-O3-C4 -169°; C2-O3-C4-N5 71°; C11-C12-O13-C14 -125°; C12-O13-C14-F15 -179°; C18-C19-B20-O21 -161°; hydrogen bond O21-H···N5 1.81 Å	0.00
2	C1-C2-O3-C4 -170°; C2-O3-C4-N5 61°; C11-C12-O13-C14 -128°; C12-O13-C14-F15 -58°; C18-C19-B20-O21 16°; O3 on C4 axial; C19 on C4 equatorial; C7 on C6 axial; C11 on C10 equatorial; O3 on C4 axial; N5 on C4 equatorial; C9 on C10 equatorial; O13 on C12 equatorial; B20 on C19 axial; hydrogen bond N5-H···O22 2.03 Å	5.81
3	C1-C2-O3-C4 -162°; C2-O3-C4-N5 59°; C11-C12-O13-C14 -128°; C12-O13-C14-F15 62°; C18-C19-B20-O21 169°; hydrogen bond N5-H···O21 2.08 Å	7.47
4	C1-C2-O3-C4 -87°; C2-O3-C4-N5 75°; C11-C12-O13-C14 -114°; C12-O13-C14-F15 179°; C18-C19-B20-O21 14°; O3 on C4 axial; C19 on C4 equatorial; C7 on C6 axial; C11 on C10 equatorial; O3 on C4 axial; N5 on C4 equatorial; C9 on C10 equatorial; O13 on C12 equatorial; B20 on C19 axial; hydrogen bond N5-H···O22 2.01 Å	10.91

## CCO[C@@]12N[C@@H](C)CC[C@H]1C[C@H](OC(F)(F)F)C[C@@H]2B(O)O

conformer	shape	energy above the lowest (kcal/mol)
1	C1-C2-O3-C4 -171°; C2-O3-C4-N5 68°; C11-C12-O13-C14 138°; C12-O13-C14-F15 -68°; C18-C19-B20-O21 39°; O3 on C4 axial; C19 on C4 equatorial; C7 on C6 axial; C11 on C10 equatorial; O3 on C4 axial; N5 on C4 equatorial; C9 on C10 equatorial; O13 on C12 axial; B20 on C19 axial; hydrogen bond O22-H···N5 1.90 Å	0.00
2	C1-C2-O3-C4 -162°; C2-O3-C4-N5 58°; C11-C12-O13-C14 141°; C12-O13-C14-F15 177°; C18-C19-B20-O21 48°; hydrogen bond N5-H···O22 2.22 Å	7.11
3	C1-C2-O3-C4 170°; C2-O3-C4-N5 61°; C11-C12-O13-C14 99°; C12-O13-C14-F15 -56°; C18-C19-B20-O21 94°; hydrogen bond O22-H···N5 1.97 Å	13.89
4	C1-C2-O3-C4 -160°; C2-O3-C4-N5 61°; C11-C12-O13-C14 98°; C12-O13-C14-F15 -56°; C18-C19-B20-O21 130°; hydrogen bond N5-H···O22 2.19 Å	14.00
5	C1-C2-O3-C4 -168°; C2-O3-C4-N5 61°; C11-C12-O13-C14 141°; C12-O13-C14-F15 177°; C18-C19-B20-O21 -53°; hydrogen bond N5-H···O21 2.17 Å	16.71

## NN[C@@H]1C[C@@H](OC(F)(F)F)C[C@@H]2C[C@H](F)C[C@@H]2S1

conformer	shape	energy above the lowest (kcal/mol)
1	H19-N1-N2-C3 160°; N1-N2-C3-C4 -169°; C4-C5-O6-C7 -136°; C5-O6-C7-F8 64°	0.00
2	H19-N1-N2-C3 160°; N1-N2-C3-C4 -169°; C4-C5-O6-C7 -137°; C5-O6-C7-F8 -56°	0.01
3	H19-N1-N2-C3 -80°; N1-N2-C3-C4 -171°; C4-C5-O6-C7 -135°; C5-O6-C7-F8 63°	0.80
4	H19-N1-N2-C3 153°; N1-N2-C3-C4 -68°; C4-C5-O6-C7 -140°; C5-O6-C7-F8 63°	1.27
5	H19-N1-N2-C3 -158°; N1-N2-C3-C4 69°; C4-C5-O6-C7 -170°; C5-O6-C7-F8 -84°	2.08

## NN[C@@H]1C[C@@H](OC(F)(F)F)C[C@@H]2C[C@H](F)C[C@H]2S1

conformer	shape	energy above the lowest (kcal/mol)
1	H19-N1-N2-C3 -79°; N1-N2-C3-C4 -163°; C4-C5-O6-C7 -102°; C5-O6-C7-F8 58°	0.00
2	H19-N1-N2-C3 -33°; N1-N2-C3-C4 -174°; C4-C5-O6-C7 -115°; C5-O6-C7-F8 60°	0.31
3	H19-N1-N2-C3 86°; N1-N2-C3-C4 83°; C4-C5-O6-C7 -103°; C5-O6-C7-F8 178°	0.78
4	H19-N1-N2-C3 158°; N1-N2-C3-C4 -168°; C4-C5-O6-C7 -115°; C5-O6-C7-F8 -60°	0.88
5	H19-N1-N2-C3 30°; N1-N2-C3-C4 68°; C4-C5-O6-C7 -113°; C5-O6-C7-F8 60°	1.68